Conformers, computed (gas phase, atoms numbered as in the SMILES, hydrogens last, machine-learned potential, ±0.004 eV)

CC(=O)O[C@H](Cc1ccc(Cl)cc1)[C@@H]1CO1:

{"conformer": "1", "shape": "C1-C2-O4-C5 178°; C2-O4-C5-C6 -150°; O4-C5-C6-C7 66°; C5-C6-C7-C8 -93°; O4-C5-C14-C15 -99°", "energy_above_the_lowest_ev": 0.000}
{"conformer": "2", "shape": "C1-C2-O4-C5 -180°; C2-O4-C5-C6 -154°; O4-C5-C6-C7 -65°; C5-C6-C7-C8 -93°; O4-C5-C14-C15 -105°", "energy_above_the_lowest_ev": 0.008}
{"conformer": "3", "shape": "C1-C2-O4-C5 179°; C2-O4-C5-C6 -79°; O4-C5-C6-C7 -59°; C5-C6-C7-C8 -88°; O4-C5-C14-C15 -105°", "energy_above_the_lowest_ev": 0.021}

CC(=O)O[C@H](Cc1ccc(F)cc1)C(C)C:

{"conformer": "1", "shape": "C1-C2-O4-C5 179°; C2-O4-C5-C6 -82°; O4-C5-C6-C7 174°; C5-C6-C7-C8 106°; O4-C5-C14-C15 60°", "energy_above_the_lowest_ev": 0.000}
{"conformer": "2", "shape": "C1-C2-O4-C5 175°; C2-O4-C5-C6 -114°; O4-C5-C6-C7 63°; C5-C6-C7-C8 80°; O4-C5-C14-C15 -64°", "energy_above_the_lowest_ev": 0.021}
{"conformer": "3", "shape": "C1-C2-O4-C5 177°; C2-O4-C5-C6 -115°; O4-C5-C6-C7 62°; C5-C6-C7-C8 -97°; O4-C5-C14-C15 -63°", "energy_above_the_lowest_ev": 0.025}
{"conformer": "4", "shape": "C1-C2-O4-C5 -179°; C2-O4-C5-C6 -83°; O4-C5-C6-C7 -68°; C5-C6-C7-C8 -109°; O4-C5-C14-C15 -56°", "energy_above_the_lowest_ev": 0.044}
{"conformer": "5", "shape": "C1-C2-O4-C5 179°; C2-O4-C5-C6 -81°; O4-C5-C6-C7 149°; C5-C6-C7-C8 -58°; O4-C5-C14-C15 -59°", "energy_above_the_lowest_ev": 0.049}

CC(=O)O[C@H](Cc1ccc(F)cc1)C1CCC1:

{"conformer": "1", "shape": "C1-C2-O4-C5 178°; C2-O4-C5-C6 -82°; O4-C5-C6-C7 173°; C5-C6-C7-C8 104°; O4-C5-C14-C15 -53°", "energy_above_the_lowest_ev": 0.000}
{"conformer": "2", "shape": "C1-C2-O4-C5 176°; C2-O4-C5-C6 -126°; O4-C5-C6-C7 60°; C5-C6-C7-C8 -96°; O4-C5-C14-C15 53°", "energy_above_the_lowest_ev": 0.028}
{"conformer": "3", "shape": "C1-C2-O4-C5 -179°; C2-O4-C5-C6 -139°; O4-C5-C6-C7 -67°; C5-C6-C7-C8 76°; O4-C5-C14-C15 -174°", "energy_above_the_lowest_ev": 0.045}
{"conformer": "4", "shape": "C1-C2-O4-C5 -179°; C2-O4-C5-C6 -81°; O4-C5-C6-C7 -66°; C5-C6-C7-C8 -101°; O4-C5-C14-C15 -62°", "energy_above_the_lowest_ev": 0.054}

CC(=O)O[C@H](Cc1ccc(N)cc1)B(O)O:

{"conformer": "1", "shape": "C1-C2-O4-C5 178°; C2-O4-C5-C6 -77°; O4-C5-C6-C7 -56°; C5-C6-C7-C8 -85°; C9-C10-N11-H25 27°", "energy_above_the_lowest_ev": 0.000}
{"conformer": "2", "shape": "C1-C2-O4-C5 179°; C2-O4-C5-C6 -80°; O4-C5-C6-C7 160°; C5-C6-C7-C8 -73°; C9-C10-N11-H25 -27°", "energy_above_the_lowest_ev": 0.088}
{"conformer": "3", "shape": "C1-C2-O4-C5 -179°; C2-O4-C5-C6 -177°; O4-C5-C6-C7 -66°; C5-C6-C7-C8 -94°; C9-C10-N11-H25 -155°", "energy_above_the_lowest_ev": 0.165}
{"conformer": "4", "shape": "C1-C2-O4-C5 -180°; C2-O4-C5-C6 -176°; O4-C5-C6-C7 -63°; C5-C6-C7-C8 87°; C9-C10-N11-H25 157°", "energy_above_the_lowest_ev": 0.166}
{"conformer": "5", "shape": "C1-C2-O4-C5 -180°; C2-O4-C5-C6 169°; O4-C5-C6-C7 62°; C5-C6-C7-C8 -97°; C9-C10-N11-H25 27°", "energy_above_the_lowest_ev": 0.194}